Calculated heats of reaction (isolated molecules, 298.15 K, ±0.8 kcal/mol)

{"reaction": "CC(=O)c1cccc(CCl)c1 + methylamine (CN) → CN=C(C)c1cccc(CCl)c1 + water (O)", "reaction_enthalpy_kcal_per_mol": 0.0, "delta_g_kcal_per_mol": 1.2}
{"reaction": "CC(=O)c1cccc(CCl)c1 + hydroxylamine (NO) → CC(=NO)c1cccc(CCl)c1 + water (O)", "reaction_enthalpy_kcal_per_mol": -10.2, "delta_g_kcal_per_mol": -9.0}
{"reaction": "CC(=O)c1cccc(Cl)c1 + chlorine (ClCl) → CC(=O)c1ccc(Cl)c(Cl)c1 + hydrogen chloride (Cl)", "reaction_enthalpy_kcal_per_mol": -27.2, "delta_g_kcal_per_mol": -26.6}
{"reaction": "CC(=O)c1cccc(Cl)c1 + methane (C) → acetaldehyde (CC=O) + Cc1cccc(Cl)c1", "reaction_enthalpy_kcal_per_mol": 9.5, "delta_g_kcal_per_mol": 6.6}
{"reaction": "CC(=O)c1cccc(N(C)C)c1 + water (O) → CN(C)c1cccc(C(C)(O)O)c1", "reaction_enthalpy_kcal_per_mol": -2.4, "delta_g_kcal_per_mol": 9.4}
{"reaction": "CC(=O)c1cccc(N(C)C)c1 + chlorine (ClCl) → CC(=O)c1cccc(N(C)C)c1Cl + hydrogen chloride (Cl)", "reaction_enthalpy_kcal_per_mol": -22.3, "delta_g_kcal_per_mol": -21.1}
{"reaction": "CC(=O)c1cccc(N)c1 + chlorine (ClCl) → Nc1cccc(C(=O)CCl)c1 + hydrogen chloride (Cl)", "reaction_enthalpy_kcal_per_mol": -24.1, "delta_g_kcal_per_mol": -23.3}
{"reaction": "CC(=O)c1cccc(N)c1 + water (O) → CC(O)(O)c1cccc(N)c1", "reaction_enthalpy_kcal_per_mol": -2.7, "delta_g_kcal_per_mol": 9.1}
{"reaction": "CC(=O)c1cccc(O)c1 + methane (C) → ethane (CC) + O=Cc1cccc(O)c1", "reaction_enthalpy_kcal_per_mol": 8.7, "delta_g_kcal_per_mol": 8.0}
{"reaction": "CC(=O)c1cccc(O)c1 + nitric acid (O[N+](=O)[O-]) → CC(=O)c1cc(O)ccc1[N+](=O)[O-] + water (O)", "reaction_enthalpy_kcal_per_mol": -24.7, "delta_g_kcal_per_mol": -23.4}
{"reaction": "CC(C)(C)c1cccc(-c2ccccc2)c1 + chlorine (ClCl) → CC(C)(C)c1cc(-c2ccccc2)ccc1Cl + hydrogen chloride (Cl)", "reaction_enthalpy_kcal_per_mol": -26.1, "delta_g_kcal_per_mol": -25.3}
{"reaction": "CC(C)(C)c1cccc(-c2ccccc2)c1 + nitric acid (O[N+](=O)[O-]) → CC(C)(C)c1cccc(-c2cccc([N+](=O)[O-])c2)c1 + water (O)", "reaction_enthalpy_kcal_per_mol": -30.8, "delta_g_kcal_per_mol": -29.1}
{"reaction": "CC(C)(C)c1cccc(C(C)(C)C)c1 + chlorine (ClCl) → CC(C)(C)c1cc(Cl)cc(C(C)(C)C)c1 + hydrogen chloride (Cl)", "reaction_enthalpy_kcal_per_mol": -30.3, "delta_g_kcal_per_mol": -29.8}
{"reaction": "CC(C)(C)c1cccc(C(C)(C)C)c1 + chlorine (ClCl) → CC(C)(C)c1cccc(C(C)(C)CCl)c1 + hydrogen chloride (Cl)", "reaction_enthalpy_kcal_per_mol": -28.7, "delta_g_kcal_per_mol": -28.1}
{"reaction": "CC(C)(C)c1cccc(C(F)(F)F)c1 + chlorine (ClCl) → CC(C)(C)c1cc(C(F)(F)F)ccc1Cl + hydrogen chloride (Cl)", "reaction_enthalpy_kcal_per_mol": -25.5, "delta_g_kcal_per_mol": -24.8}
{"reaction": "CC(C)(C)c1cccc(C(F)(F)F)c1 + nitric acid (O[N+](=O)[O-]) → CC(C)(C)c1cc(C(F)(F)F)ccc1[N+](=O)[O-] + water (O)", "reaction_enthalpy_kcal_per_mol": -22.3, "delta_g_kcal_per_mol": -20.8}
{"reaction": "CC(C)(C)c1cccc(C2CC2)c1 + chlorine (ClCl) → CC(C)(C)c1cccc(C2CC2)c1Cl + hydrogen chloride (Cl)", "reaction_enthalpy_kcal_per_mol": -25.0, "delta_g_kcal_per_mol": -24.0}
{"reaction": "CC(C)(C)c1cccc(C2CC2)c1 + hydrogen ([H][H]) → CC(C)c1cccc(C(C)(C)C)c1", "reaction_enthalpy_kcal_per_mol": -36.6, "delta_g_kcal_per_mol": -28.7}
{"reaction": "CC(C)(C)c1cccc(C=O)c1 + hydroxylamine (NO) → CC(C)(C)c1cccc(C=NO)c1 + water (O)", "reaction_enthalpy_kcal_per_mol": -12.3, "delta_g_kcal_per_mol": -11.0}
{"reaction": "CC(C)(C)c1cccc(C=O)c1 + methylamine (CN) → CN=Cc1cccc(C(C)(C)C)c1 + water (O)", "reaction_enthalpy_kcal_per_mol": -4.8, "delta_g_kcal_per_mol": -3.6}
{"reaction": "CC(C)(C)c1cccc(CCl)c1 + water (O) → CC(C)(C)c1cccc(CO)c1 + hydrogen chloride (Cl)", "reaction_enthalpy_kcal_per_mol": 6.0, "delta_g_kcal_per_mol": 6.3}
{"reaction": "CC(C)(C)c1cccc(CCl)c1 + chlorine (ClCl) → CC(C)(C)c1cccc(C(Cl)Cl)c1 + hydrogen chloride (Cl)", "reaction_enthalpy_kcal_per_mol": -26.4, "delta_g_kcal_per_mol": -25.6}
{"reaction": "CC(C)(C)c1cccc(Cc2ccccc2)c1 + chlorine (ClCl) → CC(C)(CCl)c1cccc(Cc2ccccc2)c1 + hydrogen chloride (Cl)", "reaction_enthalpy_kcal_per_mol": -28.7, "delta_g_kcal_per_mol": -27.9}
{"reaction": "CC(C)(C)c1cccc(Cc2ccccc2)c1 + chlorine (ClCl) → CC(C)(C)c1cccc(Cc2ccc(Cl)cc2)c1 + hydrogen chloride (Cl)", "reaction_enthalpy_kcal_per_mol": -29.6, "delta_g_kcal_per_mol": -28.9}